**Geometry (calculated, gas phase, Å, at the energy minimum)**

**CC#C[C@H]1C[C@H]1/C=C/[S@@](C)=O, C9H12OS**

23
CC#C[C@H]1C[C@H]1/C=C/[S@@](C)=O
C -0.806 -1.293 3.719
C -0.768 -0.131 2.837
C -0.732 0.822 2.097
C -0.663 1.928 1.180
C 0.669 2.355 0.629
C -0.313 1.666 -0.284
C -0.044 0.289 -0.711
C -0.367 -0.205 -1.905
S -0.051 -1.918 -2.241
C 1.104 -1.639 -3.593
O 0.743 -2.452 -1.111
H -0.271 -2.126 3.268
H -1.832 -1.607 3.899
H -0.344 -1.068 4.679
H -1.389 2.712 1.339
H 1.527 1.780 0.943
H 0.839 3.410 0.480
H -0.829 2.293 -0.997
H 0.442 -0.377 -0.005
H -0.886 0.348 -2.679
H 1.420 -2.616 -3.948
H 1.950 -1.077 -3.204
H 0.602 -1.094 -4.391

Rotational constants (GHz): 1.357, 0.501, 0.390

**CC#C[C@H]1C[C@H]1/C=C\[S@@](C)=O, C9H12OS**

23
CC#C[C@H]1C[C@H]1/C=C\[S@@](C)=O
C 3.036 -2.674 -0.972
C 1.631 -2.284 -0.892
C 0.469 -1.964 -0.833
C -0.914 -1.573 -0.748
C -1.679 -1.823 0.521
C -1.331 -0.406 0.145
C -0.290 0.278 0.922
C -0.224 1.569 1.266
S -1.429 2.833 0.969
C -0.329 3.907 0.033
O -2.461 2.360 0.017
H 3.356 -2.746 -2.010
H 3.669 -1.940 -0.474
H 3.200 -3.641 -0.499
H -1.471 -1.649 -1.671
H -1.126 -2.270 1.334
H -2.713 -2.120 0.440
H -2.126 0.211 -0.238
H 0.529 -0.351 1.254
H 0.598 1.931 1.873
H -0.905 4.792 -0.226
H 0.523 4.182 0.651
H -0.012 3.377 -0.862

Rotational constants (GHz): 1.714, 0.436, 0.379

**CC#C[C@H]1C[C@H]1/C=C/[N+](=O)[O-], C8H9NO2**

20
CC#C[C@H]1C[C@H]1/C=C/[N+](=O)[O-]
C 2.912 0.706 1.108
C 1.569 1.084 0.680
C 0.456 1.384 0.323
C -0.877 1.675 -0.124
C -1.310 1.239 -1.493
C -1.885 0.523 -0.305
C -1.518 -0.855 0.046
C -0.421 -1.487 -0.362
N -0.135 -2.832 0.107
O 0.930 -3.310 -0.270
O -0.937 -3.401 0.833
H 3.094 -0.346 0.892
H 3.033 0.857 2.179
H 3.666 1.296 0.591
H -1.311 2.588 0.255
H -0.580 0.706 -2.083
H -1.969 1.889 -2.047
H -2.896 0.792 -0.040
H -2.172 -1.393 0.719
H 0.352 -1.115 -1.011

Rotational constants (GHz): 1.294, 0.812, 0.553